# Reaction thermochemistry, calculated (gas phase, 298.15 K, from a machine-learned potential, ±3 kJ/mol)

reaction,ΔH (kJ/mol)
Nc1ccc(C=O)s1 + C ⇌ C=O + Cc1ccc(N)s1,65.7
Nc1ccc(C=O)s1 + NO ⇌ Nc1ccc(C=NO)s1 + O,-47.0
Nc1ccc(C=O)s1 + ClCl ⇌ Nc1cc(Cl)c(C=O)s1 + Cl,-114.3
Nc1ccc(C=O)s1 + O[N+](=O)[O-] ⇌ Nc1sc(C=O)cc1[N+](=O)[O-] + O,-140.3
Nc1ccc(C=O)s1 + [H][H] ⇌ Nc1ccc(CO)s1,-47.1
Nc1ccc(C=O)s1 + C#N ⇌ N#CC(O)c1ccc(N)s1,-25.7
Nc1ccc(C=O)s1 + CO ⇌ COC(O)c1ccc(N)s1,-20.2
Nc1ccc(C=O)s1 + ClCl ⇌ Nc1sc(C=O)cc1Cl + Cl,-119.6